## Acidities of CN(C)c1cnccc1O (computed, gas phase, 298.15 K, ±2 kJ/mol)

ion formed	atom	deprotonation enthalpy (kJ/mol)
CN(C)c1cnccc1[O-]	O	1427